One bond to hydrogen stretched or pressed: calculated positions (Å) and forces (kJ/mol/Å, ±0.9); atoms in the order of the SMILES, hydrogens last

molecule,bond,relaxed length (Å),length (Å),"force on H, away from its neighbour (kJ/mol/Å)",energy above the relaxed shape (kJ/mol)
CC(C)Cc1cccc(C#N)c1,C6–H22,1.083,0.997,373.6,14.9
N=C(CCCO)OCc1ccc([N+](=O)[O-])cc1,C5–H24,1.089,1.197,-254.9,15.4
C/N=C(\C[Si](C)(C)C)c1ccc(F)cc1,C6–H23,1.091,1.418,-434.3,95.8
C=C[C@@H](O/C=C\c1ccc([N+](=O)[O-])cc1)[C@@H]1CO1,C1–H20,1.080,0.951,646.8,36.8
C=C(C)/C=C/C(=O)CN(C)C,C3–H15,1.090,0.961,607.1,34.7
C=C[C@@H](C#N)C[C@@H](C)C=C,C6–H16,1.093,1.312,-371.7,49.9

## CC(C)Cc1cccc(C#N)c1

C1: at (1.312, 0.713, -1.676); force (2.8, -2.3, 0.2)
C2: at (0.092, 1.483, -1.191); force (-1.8, -1.0, 0.2)
C3: at (-0.463, 2.368, -2.299); force (-0.5, 2.6, 0.2)
C4: at (-1.002, 0.536, -0.681); force (0.8, 1.5, 0.1)
C5: at (-0.581, -0.269, 0.516); force (1.8, -8.3, 3.3)
C6: at (-0.478, 0.335, 1.771); force (84.2, -346.9, -33.5)
C7: at (-0.063, -0.383, 2.885); force (1.3, -7.2, -4.2)
C8: at (0.260, -1.729, 2.769); force (0.9, -0.6, 0.9)
C9: at (0.158, -2.343, 1.521); force (0.0, 1.6, -1.2)
C10: at (0.483, -3.734, 1.380); force (-1.0, 1.5, 0.4)
N11: at (0.740, -4.857, 1.261); force (0.9, -0.9, 0.1)
C12: at (-0.259, -1.617, 0.403); force (0.1, -1.5, -1.6)
H13: at (1.046, 0.070, -2.519); force (-0.2, 0.6, 1.5)
H14: at (2.093, 1.395, -2.012); force (-0.8, 0.3, -0.2)
H15: at (1.730, 0.083, -0.891); force (-0.5, 0.8, -0.9)
H16: at (0.395, 2.122, -0.355); force (0.1, 0.1, -0.1)
H17: at (-0.785, 1.759, -3.146); force (0.1, -0.1, -0.2)
H18: at (0.293, 3.066, -2.658); force (-0.7, -0.9, 0.0)
H19: at (-1.322, 2.944, -1.955); force (0.9, -0.5, -0.5)
H20: at (-1.886, 1.125, -0.424); force (0.7, -0.2, -0.6)
H21: at (-1.291, -0.137, -1.493); force (-0.3, 0.4, 0.1)
H22: at (-0.712, 1.299, 1.867); force (-87.7, 361.4, 36.2)
H23: at (0.006, 0.104, 3.847); force (-0.1, 0.2, -0.3)
H24: at (0.584, -2.302, 3.626); force (-0.4, -0.2, 0.0)
H25: at (-0.330, -2.114, -0.555); force (-0.2, -0.4, 0.2)

## N=C(CCCO)OCc1ccc([N+](=O)[O-])cc1

N1: at (0.824, 1.981, -1.673); force (-2.6, -1.9, 0.2)
C2: at (0.536, 0.830, -2.119); force (0.5, -0.7, 0.4)
C3: at (1.426, -0.149, -2.831); force (-2.9, 2.3, -0.7)
C4: at (2.216, -1.021, -1.845); force (6.3, -6.6, 5.7)
C5: at (1.344, -1.684, -0.788); force (123.1, -153.1, 114.6)
O6: at (0.282, -2.437, -1.348); force (11.3, -2.0, 5.5)
O7: at (-0.702, 0.301, -1.938); force (2.2, 0.7, -1.0)
C8: at (-1.613, 1.059, -1.119); force (1.3, 1.9, -1.1)
C9: at (-1.380, 0.762, 0.334); force (-0.2, -0.6, 2.7)
C10: at (-0.726, 1.678, 1.156); force (-0.2, 0.5, 0.5)
C11: at (-0.488, 1.380, 2.492); force (0.1, 1.2, -0.8)
C12: at (-0.909, 0.154, 2.981); force (1.7, 2.1, 1.6)
N13: at (-0.658, -0.169, 4.392); force (3.6, 5.5, 2.2)
O14: at (-1.055, -1.247, 4.805); force (-1.8, -4.5, 0.7)
O15: at (-0.067, 0.662, 5.068); force (-1.8, -1.5, -3.3)
C16: at (-1.559, -0.780, 2.189); force (-2.5, -5.5, 0.3)
C17: at (-1.794, -0.463, 0.860); force (0.6, 1.5, 0.0)
H18: at (1.783, 2.211, -1.914); force (1.4, 1.2, -0.1)
H19: at (0.810, -0.782, -3.468); force (0.1, 0.0, -0.6)
H20: at (2.114, 0.402, -3.470); force (-0.3, -1.8, 1.6)
H21: at (2.744, -1.786, -2.414); force (-0.5, 0.8, -0.2)
H22: at (2.966, -0.410, -1.338); force (-0.7, -1.3, 0.4)
H23: at (0.954, -0.932, -0.095); force (4.1, -5.6, 6.1)
H24: at (2.004, -2.453, -0.151); force (-140.7, 165.3, -133.7)
H25: at (-0.363, -1.802, -1.673); force (-0.8, 2.4, 0.9)
H26: at (-2.598, 0.723, -1.430); force (-1.8, -0.5, -0.2)
H27: at (-1.493, 2.118, -1.333); force (0.0, -1.2, 0.0)
H28: at (-0.387, 2.615, 0.740); force (-0.2, -0.8, -0.2)
H29: at (0.015, 2.072, 3.149); force (0.0, -0.3, -0.1)
H30: at (-1.867, -1.723, 2.614); force (1.1, 3.1, -1.2)
H31: at (-2.297, -1.178, 0.224); force (-0.2, -0.5, -0.3)

## C/N=C(\C[Si](C)(C)C)c1ccc(F)cc1

C1: at (-1.647, -1.151, 2.598); force (-0.1, 1.9, 1.1)
N2: at (-1.931, -0.569, 1.299); force (2.9, 2.3, -1.8)
C3: at (-1.061, 0.201, 0.760); force (-4.2, -3.2, -2.0)
C4: at (0.287, 0.522, 1.333); force (2.2, 0.1, 2.0)
Si5: at (1.679, -0.533, 0.591); force (-27.5, -10.4, -6.0)
C6: at (1.929, -0.102, -1.207); force (-291.8, -78.3, -190.8)
C7: at (1.257, -2.345, 0.735); force (0.4, 0.5, 1.3)
C8: at (3.232, -0.154, 1.556); force (3.0, 5.4, -3.8)
C9: at (-1.407, 0.752, -0.583); force (-1.9, 0.8, 4.1)
C10: at (-0.866, 1.945, -1.064); force (-0.5, 1.9, 2.2)
C11: at (-1.212, 2.436, -2.318); force (1.8, 0.5, 2.0)
C12: at (-2.096, 1.709, -3.089); force (-0.5, -0.7, -2.8)
F13: at (-2.426, 2.169, -4.307); force (-0.1, -0.3, 0.7)
C14: at (-2.652, 0.519, -2.650); force (0.7, -0.1, 0.7)
C15: at (-2.306, 0.051, -1.392); force (-1.2, 0.9, -1.8)
H16: at (-1.498, -0.381, 3.360); force (-0.3, -0.4, -0.3)
H17: at (-0.756, -1.782, 2.580); force (0.8, -0.7, 0.1)
H18: at (-2.492, -1.764, 2.899); force (0.0, -0.5, -0.1)
H19: at (0.555, 1.564, 1.149); force (-0.2, 0.5, 0.6)
H20: at (0.291, 0.379, 2.414); force (0.6, 0.6, -2.0)
H21: at (2.151, 0.957, -1.342); force (-21.8, -1.9, -17.9)
H22: at (2.766, -0.674, -1.611); force (-17.5, -7.2, -18.2)
H23: at (0.780, -0.401, -1.982); force (353.6, 91.4, 235.1)
H24: at (0.272, -2.557, 0.316); force (1.6, 1.5, -0.6)
H25: at (1.988, -2.943, 0.188); force (-0.2, -0.7, -0.6)
H26: at (1.263, -2.685, 1.771); force (0.7, 0.0, 1.0)
H27: at (3.493, 0.904, 1.488); force (0.4, -1.1, 0.2)
H28: at (3.111, -0.401, 2.612); force (-1.9, -0.7, -1.1)
H29: at (4.077, -0.729, 1.174); force (1.8, -0.7, 0.0)
H30: at (-0.177, 2.517, -0.460); force (-0.5, -0.8, -1.6)
H31: at (-0.806, 3.363, -2.695); force (-0.3, 0.1, -0.1)
H32: at (-3.337, -0.020, -3.288); force (-0.1, 0.2, 0.1)
H33: at (-2.728, -0.867, -1.012); force (0.2, -0.6, 0.2)

## C=C[C@@H](O/C=C\c1ccc([N+](=O)[O-])cc1)[C@@H]1CO1

C1: at (-0.861, 1.219, 4.355); force (439.2, 241.8, -379.4)
C2: at (-1.012, 1.216, 3.034); force (9.3, 3.9, -2.0)
C3: at (-0.018, 1.811, 2.091); force (-3.4, 0.1, -3.6)
O4: at (0.280, 0.823, 1.107); force (0.5, 0.6, 0.1)
C5: at (1.451, 0.977, 0.444); force (0.6, 0.7, -0.5)
C6: at (1.828, 0.197, -0.579); force (0.3, -2.4, -1.4)
C7: at (1.110, -0.906, -1.207); force (1.7, 0.1, -1.1)
C8: at (1.686, -1.508, -2.337); force (-1.1, 2.2, 1.7)
C9: at (1.070, -2.558, -2.993); force (0.3, -2.8, -2.2)
C10: at (-0.145, -3.018, -2.509); force (-2.1, 1.2, 1.9)
N11: at (-0.809, -4.130, -3.193); force (3.7, 2.0, -0.1)
O12: at (-0.249, -4.611, -4.168); force (-1.2, -0.8, -0.3)
O13: at (-1.883, -4.512, -2.749); force (-1.7, -0.8, 0.1)
C14: at (-0.748, -2.456, -1.394); force (-1.6, -3.1, -0.5)
C15: at (-0.120, -1.404, -0.746); force (0.1, 0.3, -0.1)
C16: at (-0.582, 3.059, 1.448); force (1.7, 0.2, 2.2)
C17: at (-1.202, 3.027, 0.127); force (0.2, -0.8, -1.7)
O18: at (0.119, 3.557, 0.315); force (-1.5, -0.6, 0.7)
H19: at (0.025, 1.636, 4.817); force (4.0, 2.1, -7.8)
H20: at (-1.524, 0.855, 4.931); force (-451.8, -247.8, 391.0)
H21: at (-1.900, 0.792, 2.576); force (0.9, 0.4, 1.2)
H22: at (0.898, 2.071, 2.631); force (0.7, 0.2, 0.8)
H23: at (2.087, 1.781, 0.789); force (-0.5, 0.1, 0.3)
H24: at (2.796, 0.436, -0.999); force (-1.1, 0.2, 0.8)
H25: at (2.634, -1.138, -2.704); force (0.6, 0.4, 0.4)
H26: at (1.509, -3.021, -3.863); force (0.0, 0.6, 0.7)
H27: at (-1.691, -2.849, -1.046); force (2.0, 1.2, -0.8)
H28: at (-0.578, -0.970, 0.127); force (-0.3, 0.3, 0.4)
H29: at (-0.895, 3.817, 2.158); force (0.2, -0.4, -0.7)
H30: at (-1.952, 3.764, -0.123); force (-0.3, 0.7, -0.5)
H31: at (-1.235, 2.091, -0.414); force (0.6, 0.5, 0.3)

## C=C(C)/C=C/C(=O)CN(C)C

C1: at (0.079, -3.620, -2.274); force (1.0, 5.0, 3.1)
C2: at (-0.205, -2.730, -1.309); force (5.8, -12.0, -2.4)
C3: at (-1.416, -2.866, -0.433); force (339.9, -462.9, 51.7)
C4: at (0.687, -1.598, -1.103); force (0.5, -0.1, -1.4)
C5: at (0.519, -0.639, -0.178); force (-0.4, 1.2, -0.5)
C6: at (1.498, 0.465, -0.054); force (1.5, -2.4, -1.7)
O7: at (2.502, 0.536, -0.735); force (-2.0, 0.1, 1.1)
C8: at (1.215, 1.507, 1.014); force (-0.7, 0.1, 1.3)
N9: at (-0.183, 1.891, 1.065); force (-0.4, 0.8, 0.6)
C10: at (-0.551, 2.620, -0.137); force (-3.3, 0.1, 1.6)
C11: at (-0.445, 2.697, 2.244); force (-1.7, -4.3, 1.2)
H12: at (-0.558, -4.474, -2.456); force (-0.3, -1.3, -0.5)
H13: at (0.956, -3.503, -2.895); force (0.5, -0.3, -1.4)
H14: at (-1.127, -2.948, 0.615); force (5.4, -9.5, -0.5)
H15: at (-1.982, -2.094, -0.513); force (-358.0, 487.6, -51.4)
H16: at (-1.990, -3.748, -0.704); force (6.5, -6.6, 1.8)
H17: at (1.555, -1.526, -1.751); force (-0.3, -0.3, 0.4)
H18: at (-0.328, -0.624, 0.493); force (-0.3, -0.1, 0.6)
H19: at (1.889, 2.357, 0.837); force (0.6, 0.8, 0.1)
H20: at (1.484, 1.058, 1.975); force (0.9, 0.2, -0.3)
H21: at (-1.612, 2.863, -0.104); force (1.7, 0.0, 0.1)
H22: at (-0.369, 2.005, -1.017); force (0.2, -0.8, -1.7)
H23: at (0.019, 3.555, -0.245); force (0.9, 0.8, -0.5)
H24: at (-0.203, 2.125, 3.139); force (-0.3, 1.3, -0.4)
H25: at (-1.501, 2.959, 2.278); force (1.2, 0.0, -0.6)
H26: at (0.143, 3.626, 2.255); force (1.0, 2.2, -0.4)

## C=C[C@@H](C#N)C[C@@H](C)C=C

C1: at (-3.286, 0.388, -1.193); force (1.3, 1.8, 0.8)
C2: at (-2.392, 0.989, -0.413); force (-2.1, -0.5, -2.6)
C3: at (-0.912, 0.732, -0.506); force (-11.4, -18.3, 2.5)
C4: at (-0.192, 1.992, -0.738); force (3.9, 3.0, 4.5)
N5: at (0.383, 2.985, -0.888); force (-2.0, -3.6, -0.3)
C6: at (-0.377, 0.053, 0.765); force (-153.4, -268.5, 31.1)
C7: at (1.123, -0.245, 0.724); force (-13.5, -22.4, 2.2)
C8: at (1.572, -0.833, 2.059); force (1.3, 0.3, 1.8)
C9: at (1.450, -1.179, -0.402); force (1.4, -0.2, -1.4)
C10: at (2.180, -0.855, -1.468); force (2.0, 2.0, -1.5)
H11: at (-4.344, 0.574, -1.080); force (0.6, 0.0, 0.5)
H12: at (-2.980, -0.304, -1.966); force (-0.1, -0.6, -0.5)
H13: at (-2.710, 1.685, 0.353); force (0.0, 0.4, 0.8)
H14: at (-0.712, 0.088, -1.364); force (0.0, 0.1, -0.3)
H15: at (-0.599, 0.687, 1.626); force (-10.6, -15.3, 4.6)
H16: at (-1.047, -1.064, 0.924); force (188.5, 317.4, -43.5)
H17: at (1.656, 0.695, 0.555); force (-4.3, 2.8, 0.2)
H18: at (1.345, -0.152, 2.879); force (-0.4, -0.4, 0.0)
H19: at (2.643, -1.024, 2.057); force (1.2, 0.6, -0.2)
H20: at (1.061, -1.778, 2.252); force (-0.6, 1.1, -0.9)
H21: at (1.044, -2.184, -0.320); force (-1.1, 0.8, 1.7)
H22: at (2.596, 0.138, -1.580); force (-0.6, -0.4, 0.0)
H23: at (2.385, -1.572, -2.251); force (-0.1, -0.1, 0.4)